**Computed enthalpies of isomers (gas phase, 298.15 K)**

C9H9NO5S (±0.011 eV)

isomer,enthalpy above the lowest of these (eV)
CS(=O)(=O)[C@@H]1C(=O)NC(=O)[C@H]1c1ccco1,0.000
CS(=O)(=O)[C@@H]1C(=O)NC(=O)[C@@H]1c1ccco1,0.163

C13H17N5O4S (±0.014 eV)

isomer,enthalpy above the lowest of these (eV)
C[C@@H](CO)S[C@H](Cc1[nH]nnc1/N=C/c1cc[nH]c1)OC(=O)O,0.000
C[C@@H](CO)S[C@@H](Cc1[nH]nnc1/N=C/c1cc[nH]c1)OC(=O)O,0.007
C[C@@H](CO)S[C@@H](Cc1[nH]nnc1/N=C\c1cc[nH]c1)OC(=O)O,0.175
C[C@@H](CO)S[C@H](Cc1[nH]nnc1/N=C\c1cc[nH]c1)OC(=O)O,0.179

C14H24O2S (±0.012 eV)

isomer,enthalpy above the lowest of these (eV)
CS(=O)(=O)[C@@H]1CCC[C@H]1/C=C/C1CCCCC1,0.000
CS(=O)(=O)[C@@H]1CCC[C@H]1/C=C\C1CCCCC1,0.006
CS(=O)(=O)[C@@H]1CCC[C@@H]1/C=C/C1CCCCC1,0.048
CS(=O)(=O)[C@@H]1CCC[C@@H]1/C=C\C1CCCCC1,0.149

C13H14N2O3 (±0.012 eV)

isomer,enthalpy above the lowest of these (eV)
CO/C(COC(C)=O)=N/Cc1ccc(C#N)cc1,0.000
CO/C(COC(C)=O)=N\Cc1ccc(C#N)cc1,0.195

C19H22N2O2S (±0.015 eV)

isomer,enthalpy above the lowest of these (eV)
CC(=O)[C@@H]1CCCC[C@H](C(=O)Nc2cccc3ccncc23)CS1,0.000
CC(=O)[C@@H]1CCCC[C@@H](C(=O)Nc2cccc3ccncc23)CS1,0.088

C11H13NO2 (±0.01 eV)

isomer,enthalpy above the lowest of these (eV)
CC/C=C/Cc1ccc([N+](=O)[O-])cc1,0.000
CC/C=C\Cc1ccc([N+](=O)[O-])cc1,0.056

C3H5NO2 (±0.013 eV)

isomer,enthalpy above the lowest of these (eV)
CC(=N)C(=O)O,0.000
CC(=O)/N=C\O,0.096
CC(=O)OC=N,0.283
O=C1C[C@@H](O)N1,0.567
C=NCC(=O)O,0.568
C=NC(=O)CO,1.087
CC(=O)/C=N/O,1.978
[O-][N+]#CCCO,3.060

C12H11NO (±0.03 eV)

isomer,enthalpy above the lowest of these (eV)
Oc1cc(Cc2ccccc2)ccn1,0.000
C=Cc1ccc(-c2ccc(N)cc2)o1,1.021
N#Cc1ccc(C(=O)CC2CC2)cc1,1.426
C#CCCC(=O)/N=C/c1ccccc1,2.266